Conformers (computed, isolated molecules, atoms numbered as in the SMILES, hydrogens last, machine-learned potential, ±0.1 kcal/mol)

**Fc1ccc(COCOc2ccccc2)cc1**

conformer: shape | energy above the lowest (kcal/mol)
1: C4-C5-C6-O7 -125°; C5-C6-O7-C8 84°; C6-O7-C8-O9 -61°; O7-C8-O9-C10 -64°; C8-O9-C10-C11 -6° | 0.00
2: C4-C5-C6-O7 -63°; C5-C6-O7-C8 -63°; C6-O7-C8-O9 -61°; O7-C8-O9-C10 -75°; C8-O9-C10-C11 16° | 0.24
3: C4-C5-C6-O7 69°; C5-C6-O7-C8 -158°; C6-O7-C8-O9 66°; O7-C8-O9-C10 70°; C8-O9-C10-C11 171° | 0.70
4: C4-C5-C6-O7 -69°; C5-C6-O7-C8 176°; C6-O7-C8-O9 -64°; O7-C8-O9-C10 -71°; C8-O9-C10-C11 8° | 0.74

**CC(C)[C@H]1c2c(cncc2C(F)(F)F)N(C(=O)OCN)[C@@H]1B(O)O**

1: C1-C2-C4-C5 180°; C9-C10-C11-F12 25°; C6-N15-C16-O17 -168°; N15-C16-O18-C19 -178°; C16-O18-C19-N20 71° | 0.00
2: C1-C2-C4-C5 176°; C9-C10-C11-F12 -92°; C6-N15-C16-O17 9°; N15-C16-O18-C19 179°; C16-O18-C19-N20 -71° | 1.82
3: C1-C2-C4-C5 176°; C9-C10-C11-F12 -92°; C6-N15-C16-O17 -168°; N15-C16-O18-C19 -179°; C16-O18-C19-N20 71° | 2.02
4: C1-C2-C4-C5 51°; C9-C10-C11-F12 -74°; C6-N15-C16-O17 13°; N15-C16-O18-C19 178°; C16-O18-C19-N20 -71° | 2.52

**COC(=O)NC(=O)NSC**

1: C1-O2-C3-O4 0°; O2-C3-N5-C6 178°; C3-N5-C6-O7 180°; N5-C6-N8-S9 -177°; C6-N8-S9-C10 -76°; hydrogen bond N8-H···O4 1.92 Å | 0.00
2: C1-O2-C3-O4 -1°; O2-C3-N5-C6 -3°; C3-N5-C6-O7 -179°; N5-C6-N8-S9 -177°; C6-N8-S9-C10 -75° | 4.19

18
COC(=O)NC(=O)NSC conformer 1, 0.00 kcal/mol
C 1.67 1.32 3.09
O 0.87 1.70 1.97
C 0.75 0.74 1.04
O 1.25 -0.35 1.12
N -0.03 1.21 0.02
C -0.40 0.55 -1.17
O -1.11 1.13 -1.97
N 0.08 -0.72 -1.31
S -0.20 -1.63 -2.70
C -1.91 -2.11 -2.45
H 1.68 2.19 3.74
H 1.23 0.47 3.60
H 2.68 1.07 2.77
H -0.40 2.14 0.09
H 0.61 -1.10 -0.54
H -2.19 -2.69 -3.33
H -2.54 -1.22 -2.40
H -2.03 -2.72 -1.56

18
COC(=O)NC(=O)NSC conformer 2, 4.19 kcal/mol
C 1.31 -2.83 0.24
O 0.64 -1.60 -0.08
C 0.83 -1.20 -1.35
O 1.51 -1.79 -2.15
N 0.18 -0.03 -1.66
C -0.69 0.83 -0.96
O -1.12 1.81 -1.53
N -0.98 0.50 0.33
S -2.07 1.40 1.25
C -1.08 2.85 1.63
H 2.38 -2.72 0.09
H 0.94 -3.64 -0.38
H 1.08 -3.01 1.28
H 0.33 0.28 -2.60
H -0.52 -0.29 0.74
H -0.20 2.58 2.22
H -1.72 3.50 2.22
H -0.80 3.36 0.71

**C=C[C@H](Cl)S/C=C/OC(F)(F)F**

1: C1-C2-C3-Cl4 11°; C2-C3-S5-C6 58°; C3-S5-C6-C7 109°; C6-C7-O8-C9 180°; C7-O8-C9-F10 -61° | 0.00
2: C1-C2-C3-Cl4 9°; C2-C3-S5-C6 58°; C3-S5-C6-C7 115°; C6-C7-O8-C9 -176°; C7-O8-C9-F10 60° | 0.04
3: C1-C2-C3-Cl4 -122°; C2-C3-S5-C6 180°; C3-S5-C6-C7 121°; C6-C7-O8-C9 166°; C7-O8-C9-F10 60° | 0.41
4: C1-C2-C3-Cl4 -118°; C2-C3-S5-C6 61°; C3-S5-C6-C7 -121°; C6-C7-O8-C9 -171°; C7-O8-C9-F10 -60° | 0.54
5: C1-C2-C3-Cl4 10°; C2-C3-S5-C6 -169°; C3-S5-C6-C7 120°; C6-C7-O8-C9 174°; C7-O8-C9-F10 -59° | 0.70

18
C=C[C@H](Cl)S/C=C/OC(F)(F)F conformer 1, 0.00 kcal/mol
C -0.94 -2.74 0.70
C 0.37 -2.65 0.53
C 1.28 -1.64 1.15
Cl 0.50 -0.70 2.45
S 2.04 -0.57 -0.10
C 0.60 0.11 -0.84
C 0.30 1.38 -0.61
O -0.78 1.95 -1.25
C -1.01 3.25 -0.97
F -1.24 3.44 0.33
F 0.03 4.02 -1.29
F -2.06 3.64 -1.65
H -1.47 -2.07 1.36
H -1.51 -3.49 0.17
H 0.88 -3.32 -0.15
H 2.14 -2.14 1.61
H -0.01 -0.50 -1.49
H 0.87 2.02 0.04

18
C=C[C@H](Cl)S/C=C/OC(F)(F)F conformer 2, 0.04 kcal/mol
C -0.11 1.65 2.59
C -0.73 0.47 2.61
C -0.14 -0.85 2.25
Cl 1.62 -0.78 1.98
S -1.01 -1.59 0.83
C -0.78 -0.33 -0.37
C -0.05 -0.60 -1.44
O 0.05 0.35 -2.44
C 0.75 -0.04 -3.53
F 0.22 -1.11 -4.12
F 0.74 0.96 -4.39
F 2.02 -0.34 -3.24
H 0.93 1.73 2.32
H -0.64 2.55 2.86
H -1.78 0.41 2.89
H -0.30 -1.57 3.04
H -1.28 0.62 -0.25
H 0.48 -1.53 -1.60

18
C=C[C@H](Cl)S/C=C/OC(F)(F)F conformer 3, 0.41 kcal/mol
C 2.72 -2.83 -0.60
C 1.54 -2.60 -1.16
C 0.47 -1.82 -0.48
Cl -1.01 -2.83 -0.33
S 0.16 -0.32 -1.44
C -1.11 0.41 -0.47
C -0.92 1.62 0.05
O -1.98 2.25 0.67
C -1.65 3.33 1.42
F -1.06 4.28 0.70
F -0.81 3.01 2.41
F -2.76 3.81 1.94
H 3.49 -3.39 -1.11
H 2.95 -2.47 0.40
H 1.30 -2.96 -2.15
H 0.75 -1.55 0.54
H -2.06 -0.11 -0.38
H 0.00 2.17 -0.01

18
C=C[C@H](Cl)S/C=C/OC(F)(F)F conformer 4, 0.54 kcal/mol
C 2.27 2.00 1.29
C 1.71 1.31 0.30
C 2.38 0.16 -0.35
Cl 2.63 0.52 -2.09
S 1.51 -1.41 -0.12
C -0.01 -1.04 -0.90
C -1.14 -1.12 -0.20
O -2.35 -0.98 -0.85
C -3.44 -0.88 -0.05
F -3.59 -1.95 0.73
F -3.36 0.18 0.75
F -4.50 -0.76 -0.82
H 3.26 1.76 1.66
H 1.75 2.83 1.76
H 0.72 1.56 -0.07
H 3.37 -0.01 0.07
H -0.02 -0.83 -1.96
H -1.18 -1.32 0.86

**COC(=O)c1[nH]c2cncnc2c1O[C@H]1C[C@H](Br)CN1**

1: C1-O2-C3-O4 0°; O2-C3-C5-N6 -179°; C12-C13-O14-C15 -13°; C13-O14-C15-C16 -179° | 0.00
2: C1-O2-C3-O4 0°; O2-C3-C5-N6 179°; C12-C13-O14-C15 -46°; C13-O14-C15-C16 -178° | 1.03
3: C1-O2-C3-O4 0°; O2-C3-C5-N6 -180°; C12-C13-O14-C15 18°; C13-O14-C15-C16 68° | 2.11
4: C1-O2-C3-O4 0°; O2-C3-C5-N6 -5°; C12-C13-O14-C15 -57°; C13-O14-C15-C16 -175° | 2.21
5: C1-O2-C3-O4 0°; O2-C3-C5-N6 -2°; C12-C13-O14-C15 -3°; C13-O14-C15-C16 180° | 2.57

**COC(=O)c1[nH]c2cncnc2c1O[C@H]1C[C@@H](Br)CN1**

1: C1-O2-C3-O4 1°; O2-C3-C5-N6 -180°; C12-C13-O14-C15 44°; C13-O14-C15-C16 158°; hydrogen bond N20-H···N11 2.13 Å | 0.00
2: C1-O2-C3-O4 0°; O2-C3-C5-N6 178°; C12-C13-O14-C15 -3°; C13-O14-C15-C16 -180°; hydrogen bond N20-H···N11 2.29 Å | 0.23
3: C1-O2-C3-O4 0°; O2-C3-C5-N6 -180°; C12-C13-O14-C15 21°; C13-O14-C15-C16 65° | 0.98
4: C1-O2-C3-O4 0°; O2-C3-C5-N6 177°; C12-C13-O14-C15 -52°; C13-O14-C15-C16 -174° | 1.61
5: C1-O2-C3-O4 0°; O2-C3-C5-N6 2°; C12-C13-O14-C15 43°; C13-O14-C15-C16 157°; hydrogen bond N20-H···N11 2.14 Å | 1.96